**Geometry and vibrations, calculated (isolated molecules, Å, at the energy minimum)**

**NC(=O)[C@@H](c1ccccc1)c1ccco1, C12H11NO2**

26
C12H11NO2
N 1.233 -0.014 2.384
C 1.858 0.245 1.213
O 3.065 0.179 1.078
C 0.950 0.580 0.023
C 0.421 -0.704 -0.614
C 1.245 -1.828 -0.695
C 0.791 -2.989 -1.310
C -0.488 -3.042 -1.853
C -1.308 -1.924 -1.782
C -0.857 -0.761 -1.166
C -0.116 1.568 0.343
C -0.348 2.832 -0.091
C -1.544 3.277 0.561
C -1.948 2.251 1.344
O -1.093 1.195 1.225
H 0.238 0.063 2.478
H 1.799 -0.273 3.171
H 1.617 1.067 -0.689
H 2.244 -1.791 -0.282
H 1.440 -3.852 -1.365
H -0.840 -3.947 -2.329
H -2.303 -1.952 -2.204
H -1.505 0.103 -1.119
H 0.260 3.376 -0.792
H -2.032 4.230 0.459
H -2.777 2.110 2.012

Vibrational wavenumbers, cm⁻¹: 23, 46, 57, 87, 116, 148, 223, 262, 283, 322, 328, 382, 411, 472, 548, 579, 608, 625, 629, 694, 708, 734, 747, 750, 822, 824, 864, 878, 883, 901, 918, 939, 958, 994, 1009, 1018, 1031, 1054, 1095, 1109, 1118, 1174, 1179, 1201, 1211, 1223, 1262, 1269, 1302, 1332, 1368, 1380, 1421, 1483, 1533, 1552, 1630, 1631, 1645, 1652, 1759, 3078, 3178, 3183, 3191, 3198, 3208, 3260, 3271, 3294, 3600, 3741
Zero-point energy: 542 kJ/mol
Entropy at 298.15 K (vibrations below 60 cm^-1 counted as 60): 473.3 J/(mol K)
Rotational constants (GHz): 0.905, 0.502, 0.370

**NC(=O)[C@@H](c1ccccc1)c1cccs1, C12H11NOS**

26
C12H11NOS
N -2.671 0.580 -0.620
C -1.829 -0.125 -1.417
O -1.971 -0.210 -2.619
C -0.625 -0.774 -0.720
C 0.628 0.058 -0.921
C 1.867 -0.583 -0.908
C 3.042 0.144 -1.039
C 2.992 1.527 -1.184
C 1.762 2.172 -1.202
C 0.584 1.441 -1.072
C -0.847 -1.062 0.741
C -0.497 -0.305 1.826
C -0.937 -0.865 3.058
C -1.609 -2.040 2.886
S -1.711 -2.469 1.232
H -2.613 0.502 0.379
H -3.506 0.947 -1.039
H -0.487 -1.716 -1.253
H 1.907 -1.659 -0.792
H 3.994 -0.367 -1.031
H 3.905 2.096 -1.289
H 1.714 3.245 -1.323
H -0.369 1.953 -1.096
H 0.070 0.611 1.740
H -0.755 -0.421 4.024
H -2.037 -2.680 3.639

Vibrational wavenumbers, cm⁻¹: 18, 36, 57, 65, 102, 133, 220, 258, 267, 315, 337, 375, 408, 487, 512, 525, 572, 599, 624, 628, 637, 708, 714, 730, 748, 760, 836, 853, 858, 864, 876, 916, 925, 942, 988, 1006, 1020, 1052, 1056, 1094, 1102, 1109, 1136, 1173, 1205, 1208, 1261, 1282, 1317, 1335, 1362, 1369, 1392, 1476, 1487, 1533, 1571, 1618, 1633, 1652, 1769, 3066, 3172, 3181, 3190, 3198, 3208, 3209, 3225, 3255, 3592, 3728
Zero-point energy: 533 kJ/mol
Entropy at 298.15 K (vibrations below 60 cm^-1 counted as 60): 484.7 J/(mol K)
Rotational constants (GHz): 0.845, 0.409, 0.332

**NC(=O)Cc1ccccc1, C8H9NO**

19
C8H9NO
N -1.858 1.356 -0.854
C -2.207 0.089 -1.183
O -3.246 -0.180 -1.754
C -1.219 -1.010 -0.803
C 0.017 -0.576 -0.069
C 0.026 -0.500 1.325
C 1.155 -0.060 2.006
C 2.294 0.312 1.300
C 2.298 0.239 -0.089
C 1.166 -0.202 -0.766
H -2.492 2.097 -1.089
H -1.001 1.559 -0.375
H -0.961 -1.510 -1.736
H -1.789 -1.728 -0.213
H -0.859 -0.789 1.877
H 1.147 -0.010 3.086
H 3.174 0.650 1.828
H 3.181 0.521 -0.644
H 1.173 -0.260 -1.847

Vibrational wavenumbers, cm⁻¹: 12, 40, 95, 215, 264, 322, 362, 411, 485, 507, 559, 620, 629, 667, 714, 759, 848, 864, 870, 937, 938, 991, 1009, 1020, 1051, 1100, 1101, 1173, 1200, 1205, 1232, 1327, 1332, 1364, 1369, 1468, 1488, 1534, 1621, 1632, 1654, 1763, 3067, 3115, 3174, 3174, 3189, 3198, 3210, 3606, 3745
Zero-point energy: 408 kJ/mol
Entropy at 298.15 K (vibrations below 60 cm^-1 counted as 60): 396.1 J/(mol K)
Rotational constants (GHz): 3.368, 0.773, 0.741

**N[C@@H](Cc1ccccc1)c1ccccc1, C14H15N**

30
C14H15N
N 0.099 -1.759 -0.097
C 0.562 -0.390 0.119
C -0.634 0.564 -0.018
C -1.239 0.524 -1.394
C -2.329 -0.301 -1.677
C -2.850 -0.376 -2.965
C -2.288 0.377 -3.990
C -1.204 1.206 -3.719
C -0.686 1.276 -2.432
C 1.180 -0.260 1.489
C 2.324 0.514 1.671
C 2.877 0.681 2.937
C 2.288 0.069 4.037
C 1.147 -0.708 3.864
C 0.596 -0.872 2.599
H -0.274 -1.852 -1.033
H 0.874 -2.404 -0.016
H 1.316 -0.080 -0.617
H -1.376 0.283 0.731
H -0.293 1.575 0.210
H -2.768 -0.887 -0.880
H -3.694 -1.020 -3.166
H -2.694 0.322 -4.990
H -0.767 1.802 -4.509
H 0.153 1.929 -2.224
H 2.789 0.985 0.813
H 3.768 1.280 3.061
H 2.718 0.193 5.022
H 0.687 -1.189 4.716
H -0.284 -1.484 2.457

Vibrational wavenumbers, cm⁻¹: 31, 39, 60, 66, 114, 223, 242, 258, 303, 337, 385, 412, 413, 470, 502, 547, 568, 627, 629, 634, 713, 713, 756, 773, 802, 854, 860, 862, 866, 918, 934, 940, 989, 992, 1006, 1007, 1010, 1018, 1019, 1048, 1050, 1093, 1097, 1114, 1168, 1172, 1182, 1194, 1198, 1219, 1234, 1264, 1306, 1333, 1334, 1352, 1361, 1380, 1412, 1481, 1488, 1488, 1531, 1532, 1631, 1632, 1649, 1653, 1656, 2966, 3045, 3099, 3166, 3166, 3175, 3180, 3186, 3190, 3195, 3199, 3206, 3207, 3494, 3582
Zero-point energy: 671 kJ/mol
Entropy at 298.15 K (vibrations below 60 cm^-1 counted as 60): 473.5 J/(mol K)
Rotational constants (GHz): 1.943, 0.268, 0.250

**N[C@@H](O)c1ccccc1, C7H9NO**

18
C7H9NO
N -0.174 2.526 0.379
C 0.835 1.501 0.351
O 1.579 1.378 1.560
C 0.234 0.173 -0.065
C -0.918 0.118 -0.850
C -1.445 -1.109 -1.241
C -0.826 -2.292 -0.858
C 0.328 -2.244 -0.084
C 0.857 -1.019 0.308
H 0.237 3.398 0.683
H -0.913 2.285 1.028
H 1.587 1.806 -0.377
H 1.009 0.964 2.214
H -1.393 1.039 -1.154
H -2.341 -1.137 -1.846
H -1.236 -3.245 -1.162
H 0.820 -3.159 0.212
H 1.758 -0.982 0.902

Vibrational wavenumbers, cm⁻¹: 46, 151, 226, 292, 335, 379, 415, 448, 468, 524, 627, 632, 715, 751, 808, 847, 872, 949, 1002, 1011, 1018, 1024, 1052, 1091, 1115, 1168, 1179, 1197, 1230, 1276, 1325, 1350, 1420, 1440, 1482, 1530, 1630, 1652, 1662, 3073, 3181, 3190, 3201, 3208, 3213, 3503, 3600, 3807
Zero-point energy: 397 kJ/mol
Entropy at 298.15 K (vibrations below 60 cm^-1 counted as 60): 367.5 J/(mol K)
Rotational constants (GHz): 3.516, 1.204, 0.923

**N[C@@H](c1ccccc1)C1CCC1, C11H15N**

27
C11H15N
N -0.664 -2.015 0.074
C 0.356 -1.033 -0.297
C -0.251 0.036 -1.174
C 0.506 0.616 -2.190
C -0.016 1.640 -2.972
C -1.310 2.097 -2.746
C -2.073 1.523 -1.735
C -1.549 0.499 -0.954
C 0.956 -0.394 0.950
C 0.037 0.295 1.982
C 0.999 -0.199 3.085
C 1.503 -1.276 2.098
H -1.108 -2.376 -0.761
H -0.234 -2.803 0.540
H 1.182 -1.488 -0.860
H 1.512 0.259 -2.372
H 0.583 2.076 -3.760
H -1.720 2.890 -3.354
H -3.080 1.873 -1.554
H -2.144 0.046 -0.173
H 1.735 0.304 0.633
H -0.919 -0.222 2.037
H -0.129 1.365 1.880
H 1.775 0.536 3.292
H 0.567 -0.537 4.024
H 0.922 -2.191 2.210
H 2.563 -1.521 2.093

Vibrational wavenumbers, cm⁻¹: 37, 67, 88, 146, 217, 238, 270, 289, 314, 387, 412, 519, 567, 608, 626, 671, 714, 747, 778, 798, 816, 864, 906, 911, 934, 938, 957, 970, 992, 1007, 1018, 1030, 1049, 1051, 1098, 1125, 1156, 1171, 1188, 1196, 1210, 1233, 1255, 1261, 1263, 1273, 1290, 1326, 1347, 1370, 1374, 1415, 1480, 1487, 1490, 1517, 1531, 1632, 1650, 1656, 2961, 3049, 3058, 3066, 3073, 3113, 3124, 3138, 3165, 3180, 3191, 3202, 3208, 3502, 3588
Zero-point energy: 625 kJ/mol
Entropy at 298.15 K (vibrations below 60 cm^-1 counted as 60): 429.8 J/(mol K)
Rotational constants (GHz): 1.994, 0.544, 0.534